Proton affinities of C#CCN(C)C(=O)CS (computed, gas phase, 298.15 K, ±0.02 eV)

ion formed: atom; proton affinity (eV)
C#CCN(C)C(=[OH+])CS: O; 9.454
C#CCN(C)C(=O)C[SH2+]: S; 8.458